Acidities of CN(C)N1CCC(S)CC1, computed (gas phase, 298.15 K, ±0.02 eV):

ion formed: atom; deprotonation enthalpy (eV)
- CN(C)N1CCC([S-])CC1: S; 15.202